**Electron affinities of radicals, computed (gas phase, 298.15 K, machine-learned potential, ±0.5 kcal/mol)**

radical: anion, electron affinity (kcal/mol)
CP(C)CSSCc1ccc([NH])cc1: CP(C)CSSCc1ccc([NH-])cc1, 48.6
[CH2]S(=O)CSSCC(=O)O: [CH2-]S(=O)CSSCC(=O)O, 51.5
[CH2]S(=O)CSSCc1ccco1: [CH2-]S(=O)CSSCc1ccco1, 53.1
CSS[CH]C(=O)O: CSS[CH-]C(=O)O, 57.0
CS(=O)[CH]SSCc1ccco1: CS(=O)[CH-]SSCc1ccco1, 57.9
CS(=O)[CH]SSCC(=O)O: CS(=O)[CH-]SSCC(=O)O, 59.1
CS(=O)CSS[CH]C(=O)O: CS(=O)CSS[CH-]C(=O)O, 65.2
[CH2]S(=O)(=O)CSSCc1ccc([N+](=O)[O-])cc1: [CH2-]S(=O)(=O)CSSCc1ccc([N+](=O)[O-])cc1, 68.4
CS(=O)(=O)[CH]SSCc1ccc([N+](=O)[O-])cc1: CS(=O)(=O)[CH-]SSCc1ccc([N+](=O)[O-])cc1, 72.8
CSSCB([O])O: CSSCB([O-])O, 74.9
CSSCC([O])=O: CSSCC(=O)[O-], 87.5
CS(=O)CSSCC([O])=O: CS(=O)CSSCC(=O)[O-], 95.1